Relaxed molecules: calculated positions (Å); atoms in no particular order

20
C8H8F2O2
H 0.409 -0.582 -3.731
C -0.874 -0.593 1.016
O -2.458 0.416 2.506
C 0.613 0.008 -2.858
H 1.170 -1.235 0.584
H -1.854 -1.475 2.812
H 2.465 1.108 -3.118
C -0.718 0.783 0.371
H -1.316 -1.291 0.297
O -0.306 -0.078 -1.854
C 0.460 -1.190 1.407
C -1.800 -0.552 2.216
F 0.285 -2.449 1.892
C 1.294 1.329 -1.201
C 0.125 0.740 -0.850
H -0.271 1.473 1.085
H -1.712 1.168 0.141
H 1.858 2.020 -0.598
F 1.020 -0.453 2.404
C 1.612 0.853 -2.517

Bonds of each atom but hydrogen, with their lengths:
C2: C8 1.528, H9 1.095, C11 1.513, C12 1.516
O3: C12 1.206
C4: H1 1.073, O10 1.364, C20 1.352
C8: C2 1.528, C15 1.484, H16 1.089, H17 1.090
O10: C4 1.364, C15 1.365
C11: C2 1.513, H5 1.088, F13 1.360, F19 1.360
C12: C2 1.516, O3 1.206, H6 1.100
F13: C11 1.360
C14: C15 1.355, H18 1.077, C20 1.435
C15: C8 1.484, O10 1.365, C14 1.355
F19: C11 1.360
C20: C4 1.352, H7 1.074, C14 1.435

Double bond: O3=C12
Aromatic bonds: C4:O10, C4:C20, O10:C15, C14:C15, C14:C20

SMILES: O=C[C@@H](Cc1ccco1)C(F)F

Atoms in the order of the SMILES: O3, C12, C2, C8, C15, C14, C20, C4, O10, C11, F13, F19


24
C12H9NO2
H 1.158 -2.836 -2.673
H 2.236 -0.702 0.851
H -2.198 0.126 1.645
C -0.310 0.431 0.692
C 0.262 -3.694 -0.962
H 0.716 3.327 -0.749
C 0.518 1.330 0.018
C 0.995 -2.781 -1.605
N -1.986 5.451 -0.221
H -0.189 -4.514 -1.501
H 1.678 -2.375 1.063
O 2.267 -0.818 -1.618
H -2.982 2.456 1.232
C 0.085 2.628 -0.222
C -1.175 3.028 0.220
C 1.490 -1.434 0.550
H 0.075 -3.640 0.102
O -0.661 -1.751 1.513
C -2.008 2.132 0.898
H 1.489 1.024 -0.344
C 0.100 -0.979 0.966
C -1.573 0.840 1.128
C 1.634 -1.619 -0.958
C -1.623 4.369 -0.025

Bonds of each atom but hydrogen, with their lengths:
C4: C7 1.396, C21 1.494, C22 1.397
C5: C8 1.336, H10 1.080, H17 1.082
C7: C4 1.396, C14 1.389, H20 1.081
C8: H1 1.082, C5 1.336, C23 1.476
N9: C24 1.158
O12: C23 1.216
C14: H6 1.079, C7 1.389, C15 1.394
C15: C14 1.394, C19 1.399, C24 1.435
C16: H2 1.088, H11 1.088, C21 1.521, C23 1.526
O18: C21 1.214
C19: H13 1.079, C15 1.399, C22 1.383
C21: C4 1.494, C16 1.521, O18 1.214
C22: H3 1.081, C4 1.397, C19 1.383
C23: C8 1.476, O12 1.216, C16 1.526
C24: N9 1.158, C15 1.435

Double bonds: C5=C8, O12=C23, O18=C21
Triple bond: N9#C24
Aromatic bonds: C4:C7, C4:C22, C7:C14, C14:C15, C15:C19, C19:C22

SMILES: C=CC(=O)CC(=O)c1ccc(C#N)cc1

Atoms in the order of the SMILES: C5, C8, C23, O12, C16, C21, O18, C4, C7, C14, C15, C24, N9, C19, C22